Enthalpies of homolysis, calculated (gas phase, 298.15 K, ±2 kJ/mol):

C=C(C)C1C2C(C=O)C12

{"bond": "C-C", "radicals_formed": "C=C(C)C1C2[CH]C21 + [CH]=O (formyl radical)", "enthalpy_of_homolysis_kj_per_mol": 358}
{"bond": "C-H", "radicals_formed": "[CH2]C(=C)C1C2C(C=O)C12 + [H] (hydrogen atom)", "enthalpy_of_homolysis_kj_per_mol": 374}
{"bond": "C-H", "radicals_formed": "C=C(C)C1C2C([C]=O)C12 + [H] (hydrogen atom)", "enthalpy_of_homolysis_kj_per_mol": 379}
{"bond": "C-H", "radicals_formed": "C=C(C)[C]1C2C(C=O)C12 + [H] (hydrogen atom)", "enthalpy_of_homolysis_kj_per_mol": 388}
{"bond": "C-H", "radicals_formed": "C=C(C)C1C2[C](C=O)C21 + [H] (hydrogen atom)", "enthalpy_of_homolysis_kj_per_mol": 392}
{"bond": "C-C", "radicals_formed": "C=[C]C + O=CC1C2[CH]C21", "enthalpy_of_homolysis_kj_per_mol": 415}
{"bond": "C-C", "radicals_formed": "C=[C]C1C2C(C=O)C12 + [CH3] (methyl radical)", "enthalpy_of_homolysis_kj_per_mol": 419}
{"bond": "C-H", "radicals_formed": "C=C(C)C1[C]2C(C=O)C21 + [H] (hydrogen atom)", "enthalpy_of_homolysis_kj_per_mol": 472}
{"bond": "C-H", "radicals_formed": "[CH]=C(C)C1C2C(C=O)C12 + [H] (hydrogen atom)", "enthalpy_of_homolysis_kj_per_mol": 484}

C=C(C)C1C2C(CO)C12

{"bond": "C-C", "radicals_formed": "C=C(C)C1C2[CH]C21 + [CH2]O", "enthalpy_of_homolysis_kj_per_mol": 366}
{"bond": "C-H", "radicals_formed": "[CH2]C(=C)C1C2C(CO)C12 + [H] (hydrogen atom)", "enthalpy_of_homolysis_kj_per_mol": 370}
{"bond": "C-H", "radicals_formed": "C=C(C)[C]1C2C(CO)C12 + [H] (hydrogen atom)", "enthalpy_of_homolysis_kj_per_mol": 374}
{"bond": "C-O", "radicals_formed": "[CH2]C1C2C(C(=C)C)C12 + [OH] (hydroxyl radical)", "enthalpy_of_homolysis_kj_per_mol": 379}
{"bond": "C-H", "radicals_formed": "C=C(C)C1C2C([CH]O)C12 + [H] (hydrogen atom)", "enthalpy_of_homolysis_kj_per_mol": 390}
{"bond": "C-C", "radicals_formed": "C=[C]C1C2C(CO)C12 + [CH3] (methyl radical)", "enthalpy_of_homolysis_kj_per_mol": 415}
{"bond": "C-H", "radicals_formed": "C=C(C)C1C2[C](CO)C21 + [H] (hydrogen atom)", "enthalpy_of_homolysis_kj_per_mol": 417}
{"bond": "C-C", "radicals_formed": "C=[C]C + OCC1C2[CH]C21", "enthalpy_of_homolysis_kj_per_mol": 418}
{"bond": "O-H", "radicals_formed": "C=C(C)C1C2C(C[O])C12 + [H] (hydrogen atom)", "enthalpy_of_homolysis_kj_per_mol": 437}
{"bond": "C-H", "radicals_formed": "C=C(C)C1[C]2C(CO)C21 + [H] (hydrogen atom)", "enthalpy_of_homolysis_kj_per_mol": 466}
{"bond": "C-H", "radicals_formed": "[CH]=C(C)C1C2C(CO)C12 + [H] (hydrogen atom)", "enthalpy_of_homolysis_kj_per_mol": 470}

C=CC1C2CC12

{"bond": "C-H", "radicals_formed": "C=C[C]1C2CC12 + [H] (hydrogen atom)", "enthalpy_of_homolysis_kj_per_mol": 375}
{"bond": "C-H", "radicals_formed": "C=CC1C2[CH]C21 + [H] (hydrogen atom)", "enthalpy_of_homolysis_kj_per_mol": 418}
{"bond": "C-C", "radicals_formed": "[CH]=C (vinyl radical) + [CH]1C2CC12", "enthalpy_of_homolysis_kj_per_mol": 424}
{"bond": "C-H", "radicals_formed": "C=[C]C1C2CC12 + [H] (hydrogen atom)", "enthalpy_of_homolysis_kj_per_mol": 449}
{"bond": "C-H", "radicals_formed": "[CH]=CC1C2CC12 + [H] (hydrogen atom)", "enthalpy_of_homolysis_kj_per_mol": 468}
{"bond": "C-H", "radicals_formed": "C=CC1[C]2CC21 + [H] (hydrogen atom)", "enthalpy_of_homolysis_kj_per_mol": 471}